Vibrations of Cc1cccc(C=O)c1Cc1ccccc1, C15H14O (computed, gas phase, harmonic)

Vibrational wavenumbers, cm⁻¹: 28, 50, 53, 89, 134, 168, 198, 220, 249, 268, 287, 379, 410, 424, 450, 476, 499, 510, 526, 602, 627, 654, 700, 708, 742, 765, 790, 833, 853, 856, 888, 927, 930, 985, 990, 993, 1003, 1019, 1020, 1050, 1053, 1063, 1103, 1115, 1172, 1185, 1201, 1204, 1217, 1224, 1246, 1288, 1314, 1343, 1346, 1370, 1420, 1434, 1474, 1486, 1492, 1496, 1500, 1515, 1532, 1627, 1632, 1641, 1652, 1750, 2917, 3038, 3064, 3104, 3131, 3134, 3165, 3172, 3177, 3180, 3189, 3198, 3206, 3207
Zero-point energy: 6.715 eV
Entropy at 298.15 K (vibrations below 60 cm^-1 counted as 60): 488.7 J/(mol K)
Rotational constants (GHz): 0.861, 0.401, 0.324